## Calculated torsional profiles (gas phase, the rest relaxed at each angle, atoms numbered as in the SMILES, hydrogens last, ±0.1 kcal/mol)

### C=C=CC(C)C

C2-C3-C4-C5 angle (degrees): relative energy (kcal/mol)
0: 0.0
15: 0.2
30: 0.7
45: 1.4
60: 1.7
75: 1.4
90: 0.8
105: 0.3
120: 0.0
135: 0.2
150: 0.7
165: 1.3
180: 1.7
195: 1.3
210: 0.7
225: 0.2
240: 0.0
255: 0.3
270: 0.8
285: 1.4
300: 1.7
315: 1.4
330: 0.7
345: 0.2

### O=C1C[C@@H](CF)C(=O)O1

C3-C4-C5-F6 angle (degrees): relative energy (kcal/mol)
0: 3.7
15: 2.6
30: 1.1
45: 0.0
60: 0.1
75: 1.5
90: 3.9
105: 6.2
120: 6.9
135: 6.0
150: 4.5
165: 3.3
180: 3.3
195: 3.0
210: 3.4
225: 3.9
240: 3.9
255: 3.1
270: 1.8
285: 0.8
300: 0.5
315: 1.2
330: 2.6
345: 3.6